Calculated conformers of Cc1ccc(CO[C@@H]2CC[C@H](OCO)C[C@@H]2N(C)C)nn1 (isolated molecules, atoms numbered as in the SMILES, hydrogens last, machine-learned potential, ±0.1 kcal/mol)

{"conformer": "1", "shape": "C4-C5-C6-O7 -55°; C5-C6-O7-C8 -74°; C6-O7-C8-C9 -100°; C10-C11-O12-C13 151°; C11-O12-C13-O14 -72°; O7 on C8 axial; O12 on C11 equatorial; N17 on C16 equatorial", "relative_energy_kcal_per_mol": 0.00}
{"conformer": "2", "shape": "C4-C5-C6-O7 11°; C5-C6-O7-C8 -178°; C6-O7-C8-C9 -146°; C10-C11-O12-C13 151°; C11-O12-C13-O14 -71°; O7 on C8 axial; O12 on C11 equatorial; N17 on C16 equatorial", "relative_energy_kcal_per_mol": 0.86}
{"conformer": "3", "shape": "C4-C5-C6-O7 -13°; C5-C6-O7-C8 -74°; C6-O7-C8-C9 -77°; C10-C11-O12-C13 138°; C11-O12-C13-O14 72°; O7 on C8 axial; O12 on C11 equatorial; N17 on C16 equatorial", "relative_energy_kcal_per_mol": 2.42}
{"conformer": "4", "shape": "C4-C5-C6-O7 70°; C5-C6-O7-C8 71°; C6-O7-C8-C9 -146°; C10-C11-O12-C13 65°; C11-O12-C13-O14 65°; O7 on C8 axial; O12 on C11 equatorial; N17 on C16 equatorial", "relative_energy_kcal_per_mol": 2.78}
{"conformer": "5", "shape": "C4-C5-C6-O7 -3°; C5-C6-O7-C8 -173°; C6-O7-C8-C9 -72°; C10-C11-O12-C13 140°; C11-O12-C13-O14 73°; O7 on C8 axial; O12 on C11 equatorial; N17 on C16 equatorial", "relative_energy_kcal_per_mol": 3.01}